Computed forces (±0.2 kcal/mol/Å), one bond to hydrogen stretched or pressed. Atoms in the order of the SMILES, hydrogens last

molecule	bond	relaxed length (Å)	length (Å)	force on H, away from its neighbour (kcal/mol/Å)	energy above the relaxed shape (kcal/mol)
N#C[C@@](O)(CCF)Cc1ccccc1	C5–H17	1.091	1.419	-103.1	22.8
C=C[C@@H]1C[C@@H]1NC(C)=O	N6–H17	1.005	0.924	110.8	4.1
O=C/C=C(/Oc1ccccc1)C1CC1	C12–H22	1.075	0.990	92.3	3.7
CO/C(C[SiH3])=N\CN	C1–H11	1.089	1.306	-90.2	12.1
CC[C@@H]1NC(=O)[C@H]1C(C)C	C10–H23	1.092	1.004	84.9	3.4
O=C1[C@@H](CCO)CC[C@H]1c1ccc([N+](=O)[O-])cc1	C18–H33	1.082	1.191	-64.1	3.9